Bonds broken and formed (calculated, isolated molecules, 298.15 K, bond dissociation enthalpies in kJ/mol, machine-learned potential, ±1.8 kJ/mol):

C=CCBCF + F -> FF + C=CCBC; broken F-C in C=CCBCF 431, F-H in F 570; formed F-F in FF 160, C-H in C=CCBC 399; ΔH 1001 - 559 = 442 kJ/mol